Computed enthalpies of isomers (gas phase, 298.15 K):

C10H15N3O (±0.6 kcal/mol)

isomer: ΔH relative to the lowest isomer listed (kcal/mol)
CCNC(=O)[C@H](N)c1ccc(N)cc1: 0.0
NCCC(=O)Nc1cccc(CN)c1: 5.1
CN(C)CNC(=O)c1cccc(N)c1: 11.0
O=C(Cn1cccn1)[C@H]1CCCCN1: 34.5

C7H11BrN2O5S2 (±0.3 kcal/mol)

CN(C(=O)O)[C@H]1O[C@H](Br)S[C@@]2(S(C)(=O)=O)N[C@@H]12: 0.0
CN(C(=O)O)[C@H]1O[C@@H](Br)S[C@]2(S(C)(=O)=O)N[C@H]12: 2.8

C8H16O2Si (±0.2 kcal/mol)

C[Si](C)(C)/C=C/C(=O)CCO: 0.0
C[Si](C)(C)/C=C\C(=O)CCO: 1.1

C8H12N2O3S3 (±0.3 kcal/mol)

O=S(=O)(N[C@H]1CC[C@@H](S)[C@@H]1S)c1ccno1: 0.0
O=S(=O)(N[C@H]1CC[C@@H](S)[C@H]1S)c1ccno1: 0.1
O=S(=O)(N[C@H]1CC[C@H](S)[C@H]1S)c1ccno1: 0.1
O=S(=O)(N[C@H]1CC[C@H](S)[C@@H]1S)c1ccno1: 1.7